Computed bond lengths and angles (isolated molecules, atoms numbered as in the SMILES, hydrogens last)

OCO[C@@]12CCCS[C@H]1CCCS2

bond: length (Å)
O1-C2: 1.396
C2-O3: 1.410
O3-C4: 1.410
C4-C5: 1.532
C5-C6: 1.524
C6-C7: 1.520
C7-S8: 1.805
S8-C9: 1.816
C9-C10: 1.526
C10-C11: 1.524
C11-C12: 1.519
C12-S13: 1.811
C9-C4: 1.536
S13-C4: 1.842

angle: value (degrees)
O1-C2-O3: 113.4
C2-O3-C4: 118.2
O3-C4-C5: 113.6
O3-C4-C9: 106.2
O3-C4-S13: 112.6
C5-C4-C9: 110.9
C5-C4-S13: 105.2
C9-C4-S13: 108.4
C4-C5-C6: 113.0
C5-C6-C7: 111.4
C6-C7-S8: 112.0
C7-S8-C9: 98.9
S8-C9-C10: 107.1
S8-C9-C4: 112.1

OCO[C@@H]1CNC[C@@H](NO)C1

bond: length (Å)
O1-C2: 1.403
C2-O3: 1.396
O3-C4: 1.436
C4-C5: 1.521
C5-N6: 1.456
N6-C7: 1.459
C7-C8: 1.526
C8-N9: 1.462
N9-O10: 1.443
C8-C11: 1.527
C11-C4: 1.524

angle: value (degrees)
O1-C2-O3: 112.8
C2-O3-C4: 113.6
O3-C4-C5: 106.6
O3-C4-C11: 110.4
C5-C4-C11: 110.4
C4-C5-N6: 113.5
C5-N6-C7: 111.4
N6-C7-C8: 113.4
C7-C8-N9: 110.2
C7-C8-C11: 110.5
N9-C8-C11: 114.2
C8-N9-O10: 108.4
C8-C11-C4: 111.0

OCO[C@@H]1CNC[C@H](NO)C1

bond: length (Å)
O1-C2: 1.403
C2-O3: 1.397
O3-C4: 1.426
C4-C5: 1.522
C5-N6: 1.455
N6-C7: 1.456
C7-C8: 1.519
C8-N9: 1.459
N9-O10: 1.440
C8-C11: 1.523
C11-C4: 1.517

angle: value (degrees)
O1-C2-O3: 112.7
C2-O3-C4: 113.5
O3-C4-C5: 110.4
O3-C4-C11: 107.5
C5-C4-C11: 110.2
C4-C5-N6: 108.4
C5-N6-C7: 111.1
N6-C7-C8: 108.6
C7-C8-N9: 110.1
C7-C8-C11: 110.2
N9-C8-C11: 107.8
C8-N9-O10: 107.4
C8-C11-C4: 111.0

OCOCCc1nnc(B(O)O)[nH]1

bond: length (Å)
O1-C2: 1.398
C2-O3: 1.402
O3-C4: 1.427
C4-C5: 1.515
C5-C6: 1.488
C6:N7: 1.314
N7:N8: 1.374
N8:C9: 1.318
C9-B10: 1.555
B10-O11: 1.354
B10-O12: 1.359
C9:N13: 1.363
N13:C6: 1.357

angle: value (degrees)
O1-C2-O3: 112.9
C2-O3-C4: 112.6
O3-C4-C5: 108.2
C4-C5-C6: 113.3
C5-C6-N7: 125.6
C5-C6-N13: 124.3
N7-C6-N13: 110.1
C6-N7-N8: 107.0
N7-N8-C9: 108.2
N8-C9-B10: 122.3
N8-C9-N13: 108.9
B10-C9-N13: 128.8
C9-B10-O11: 119.3
C9-B10-O12: 119.2

OCOCN(CNO)c1nnsn1

bond: length (Å)
O1-C2: 1.389
C2-O3: 1.416
O3-C4: 1.402
C4-N5: 1.451
N5-C6: 1.454
C6-N7: 1.444
N7-O8: 1.437
N5-C9: 1.351
C9:N10: 1.384
N10:N11: 1.294
N11:S12: 1.642
S12:N13: 1.620
N13:C9: 1.328

angle: value (degrees)
O1-C2-O3: 113.4
C2-O3-C4: 113.8
O3-C4-N5: 113.4
C4-N5-C6: 119.4
C4-N5-C9: 121.6
C6-N5-C9: 118.6
N5-C6-N7: 115.7
C6-N7-O8: 107.4
N5-C9-N10: 120.7
N5-C9-N13: 122.9
N10-C9-N13: 116.4
C9-N10-N11: 111.2
N10-N11-S12: 109.5
N11-S12-N13: 97.0

OCOCc1cccc2nnccc12

bond: length (Å)
O1-C2: 1.401
C2-O3: 1.402
O3-C4: 1.426
C4-C5: 1.503
C5:C6: 1.371
C6:C7: 1.418
C7:C8: 1.366
C8:C9: 1.418
C9:N10: 1.365
N10:N11: 1.300
N11:C12: 1.359
C12:C13: 1.371
C13:C14: 1.405
C14:C5: 1.427
C14:C9: 1.413

angle: value (degrees)
O1-C2-O3: 112.7
C2-O3-C4: 113.3
O3-C4-C5: 113.0
C4-C5-C6: 120.9
C4-C5-C14: 120.4
C6-C5-C14: 118.7
C5-C6-C7: 121.7
C6-C7-C8: 120.3
C7-C8-C9: 119.5
C8-C9-N10: 116.7
C8-C9-C14: 120.2
N10-C9-C14: 123.1
C9-N10-N11: 119.9
N10-N11-C12: 119.6